Calculated reaction thermochemistry (isolated molecules, 298.15 K, ±0.03 eV)

reaction	type	heat of reaction (eV)	ΔG (eV)
C#CCC=CCl + hydrogen bromide, Br -> C#CCC(Br)CCl	addition of hydrogen bromide to the C=C bond	-0.785	-0.312
C#CCC=CCl + bromine, BrBr -> C#CCC(Br)C(Cl)Br	addition of bromine to the C=C bond	-1.060	-0.562
C#CCC=CCl + water, O -> C#CCC(O)CCl	addition of water to the C=C bond	-0.588	-0.095
C#CCC=CCl + 1,3-butadiene, C=CC=C -> C#CCC1CC=CCC1Cl	Diels-Alder reaction with 1,3-butadiene	-1.896	-1.241
C#CCC=CN + hydrogen, [H][H] -> C#CCCCN	hydrogenation of the C=C bond	-1.054	-0.679
C#CCC=CN + water, O -> C#CCC(O)CN	addition of water to the C=C bond	-0.386	0.114
C#CCC=CN + hydrogen chloride, Cl -> C#CCCC(N)Cl	addition of hydrogen chloride to the C=C bond	-0.719	-0.245
C#CCC=CN + hydrogen bromide, Br -> C#CCCC(N)Br	addition of hydrogen bromide to the C=C bond	-0.805	-0.327
C#CCC=CN(C)C + water, O -> C#CCC(O)CN(C)C	addition of water to the C=C bond	-0.406	0.101
C#CCC=CN(C)C + hydrogen chloride, Cl -> C#CCC(Cl)CN(C)C	addition of hydrogen chloride to the C=C bond	-0.475	0.000
C#CCC=CN(C)C + hydrogen chloride, Cl -> C#CCCC(Cl)N(C)C	addition of hydrogen chloride to the C=C bond	-0.748	-0.274
C#CCC=CN(C)C + chlorine, ClCl -> C#CCC=CN(C)CCl + hydrogen chloride, Cl	chlorination of a saturated carbon	-1.455	-1.431
C#CCC=COc1ccccc1 + hydrogen, [H][H] -> C=CCC=COc1ccccc1	hydrogenation of the C#C bond to C=C	-1.765	-1.385
C#CCC=COc1ccccc1 + methane, C -> acetylene, C#C + CCC=COc1ccccc1	exchange of groups with methane	0.270	0.262
C#CCC=COc1ccccc1 + chlorine, ClCl -> C#CCC=COc1ccccc1Cl + hydrogen chloride, Cl	chlorination of the aromatic ring	-1.192	-1.164
C#CCC=COc1ccccc1 + water, O -> C#CCC(O)COc1ccccc1	addition of water to the C=C bond	-0.508	-0.004
C#CCC=C[N+](=O)[O-] + water, O -> C#CCC(O)C[N+](=O)[O-]	addition of water to the C=C bond	-0.583	-0.083
C#CCC=C[N+](=O)[O-] + hydrogen chloride, Cl -> C#CCC(Cl)C[N+](=O)[O-]	addition of hydrogen chloride to the C=C bond	-0.637	-0.175
C#CCC=C[N+](=O)[O-] + 3 hydrogen, [H][H] -> C#CCC=CN + 2 water, O	reduction of the nitro group with hydrogen	-4.736	-4.592
C#CCC=C[N+](=O)[O-] + hydrogen, [H][H] -> C=CCC=C[N+](=O)[O-]	hydrogenation of the C#C bond to C=C	-1.769	-1.390
C#CCC=C[Si](C)(C)C + water, O -> C#CCCC(O)[Si](C)(C)C	addition of water to the C=C bond	-0.253	0.243
C#CCC=C[Si](C)(C)C + 1,3-butadiene, C=CC=C -> C#CCC1CC=CCC1[Si](C)(C)C	Diels-Alder reaction with 1,3-butadiene	-1.612	-0.925
C#CCC=C[Si](C)(C)C + methane, C -> ethylacetylene, C#CCC + C=C[Si](C)(C)C	exchange of groups with methane	0.207	0.120
C#CCC=C[Si](C)(C)C + chlorine, ClCl -> C#CC(Cl)C=C[Si](C)(C)C + hydrogen chloride, Cl	chlorination of a saturated carbon	-1.148	-1.119
C#CCC=Cc1ccc(F)cc1 + nitric acid, O[N+](=O)[O-] -> C#CCC=Cc1ccc(F)c([N+](=O)[O-])c1 + water, O	nitration of the aromatic ring with nitric acid	-1.020	-0.957
C#CCC=Cc1ccc(F)cc1 + methane, C -> ethylacetylene, C#CCC + C=Cc1ccc(F)cc1	exchange of groups with methane	0.195	0.101
C#CCC=Cc1ccc(F)cc1 + hydrogen bromide, Br -> C#CCCC(Br)c1ccc(F)cc1	addition of hydrogen bromide to the C=C bond	-0.677	-0.189
C#CCC=Cc1ccc(F)cc1 + water, O -> C#CCCC(O)c1ccc(F)cc1	addition of water to the C=C bond	-0.392	0.117
C(=CC1CC1)c1ccccc1 + chlorine, ClCl -> ClC1(C=Cc2ccccc2)CC1 + hydrogen chloride, Cl	chlorination of a saturated carbon	-1.269	-1.241
C(=CC1CC1)c1ccccc1 + chlorine, ClCl -> Clc1ccccc1C=CC1CC1 + hydrogen chloride, Cl	chlorination of the aromatic ring	-1.264	-1.223
C(=CC1CC1)c1ccccc1 + 1,3-butadiene, C=CC=C -> C1=CCC(C2CC2)C(c2ccccc2)C1	Diels-Alder reaction with 1,3-butadiene	-1.626	-0.966
C(=CC1CC1)c1ccccc1 + hydrogen, [H][H] -> c1ccc(CCC2CC2)cc1	hydrogenation of the C=C bond	-1.144	-0.758
C(=CC1CC1)c1ccco1 + chlorine, ClCl -> ClC1(C=Cc2ccco2)CC1 + hydrogen chloride, Cl	chlorination of a saturated carbon	-1.265	-1.234
C(=CC1CC1)c1ccco1 + hydrogen bromide, Br -> BrC(CC1CC1)c1ccco1	addition of hydrogen bromide to the C=C bond	-0.573	-0.107
C(=CC1CC1)c1ccco1 + nitric acid, O[N+](=O)[O-] -> O=[N+]([O-])c1ccoc1C=CC1CC1 + water, O	nitration of the aromatic ring with nitric acid	-1.240	-1.174
C(=CC1CC1)c1ccco1 + hydrogen chloride, Cl -> ClC(CC1CC1)c1ccco1	addition of hydrogen chloride to the C=C bond	-0.463	0.002
C(=CC1CC1)c1cccs1 + chlorine, ClCl -> ClC1(C=Cc2cccs2)CC1 + hydrogen chloride, Cl	chlorination of a saturated carbon	-1.266	-1.233
C(=CC1CC1)c1cccs1 + 1,3-butadiene, C=CC=C -> C1=CCC(C2CC2)C(c2cccs2)C1	Diels-Alder reaction with 1,3-butadiene	-1.611	-0.951
C(=CC1CC1)c1cccs1 + hydrogen, [H][H] -> CCCC=Cc1cccs1	opening of the three-membered ring with hydrogen	-1.573	-1.237
C(=CC1CC1)c1cccs1 + hydrogen bromide, Br -> BrC(Cc1cccs1)C1CC1	addition of hydrogen bromide to the C=C bond	-0.661	-0.181
C(=CC1CCC1)Cc1ccccc1 + water, O -> OC(Cc1ccccc1)CC1CCC1	addition of water to the C=C bond	-0.462	0.040
C(=CC1CCC1)Cc1ccccc1 + chlorine, ClCl -> ClC1(C=CCc2ccccc2)CCC1 + hydrogen chloride, Cl	chlorination of a saturated carbon	-1.404	-1.352
C(=CC1CCC1)Cc1ccccc1 + water, O -> OC(CCc1ccccc1)C1CCC1	addition of water to the C=C bond	-0.489	0.018
C(=CC1CCC1)Cc1ccccc1 + hydrogen, [H][H] -> CCCCC=CCc1ccccc1	opening of the four-membered ring with hydrogen	-1.465	-1.148
C(=CC1CO1)c1ccccc1 + water, O -> OC(CC1CO1)c1ccccc1	addition of water to the C=C bond	-0.350	0.163
C(=CC1CO1)c1ccccc1 + hydrogen chloride, Cl -> ClC(CC1CO1)c1ccccc1	addition of hydrogen chloride to the C=C bond	-0.517	-0.038
C(=CC1CO1)c1ccccc1 + water, O -> OC(Cc1ccccc1)C1CO1	addition of water to the C=C bond	-0.398	0.126
C(=CC1CO1)c1ccccc1 + hydrogen, [H][H] -> c1ccc(CCC2CO2)cc1	hydrogenation of the C=C bond	-1.136	-0.747